**Computed bond dissociation enthalpies (gas phase, 298.15 K, machine-learned potential, ±0.02 eV)**

**CCC1CC(CN)C(=O)O1**

bond: radicals formed, bond dissociation enthalpy (eV)
C-H: [CH2]CC1CC(CN)C(=O)O1 + [H], 4.424
N-H: CCC1CC(C[NH])C(=O)O1 + [H], 4.375
C-H: CCC1[CH]C(CN)C(=O)O1 + [H], 4.354
C-H: C[CH]C1CC(CN)C(=O)O1 + [H], 4.348
C-H: CC[C]1CC(CN)C(=O)O1 + [H], 4.186
C-H: CCC1C[C](CN)C(=O)O1 + [H], 4.071
C-H: CCC1CC([CH]N)C(=O)O1 + [H], 3.975
C-C: [CH3] + [CH2]C1CC(CN)C(=O)O1, 3.957
C-C: [CH2]C + NCC1C[CH]OC1=O, 3.880
C-N: [CH2]C1CC(CC)OC1=O + [NH2], 3.821
C-C: CCC1C[CH]C(=O)O1 + [CH2]N, 3.447

**CCC1CC(CO)C(=O)O1**

O-H: CCC1CC(C[O])C(=O)O1 + [H], 4.661
C-H: [CH2]CC1CC(CO)C(=O)O1 + [H], 4.445
C-H: C[CH]C1CC(CO)C(=O)O1 + [H], 4.330
C-H: CCC1[CH]C(CO)C(=O)O1 + [H], 4.323
C-O: [CH2]C1CC(CC)OC1=O + [OH], 4.211
C-H: CC[C]1CC(CO)C(=O)O1 + [H], 4.201
C-H: CCC1CC([CH]O)C(=O)O1 + [H], 4.137
C-H: CCC1C[C](CO)C(=O)O1 + [H], 4.070
C-C: [CH3] + [CH2]C1CC(CO)C(=O)O1, 3.960
C-C: [CH2]C + O=C1O[CH]CC1CO, 3.901
C-C: CCC1C[CH]C(=O)O1 + [CH2]O, 3.652